A distorted molecule, calculated positions (Å) and forces (eV/Å, ±0.009). Atoms in the order of the SMILES, hydrogens last

CC(C)(C)/C=C/[C@H](O)c1ccco1:

Energy above the relaxed shape: 0.65 eV

Positions:
C1 -2.61 0.50 1.49
C2 -1.46 1.12 0.59
C3 -0.73 2.18 1.39
C4 -2.09 1.76 -0.59
C5 -0.49 0.11 0.15
C6 -0.46 -1.19 0.36
C7 0.55 -2.18 -0.12
O8 1.03 -2.97 0.99
C9 1.66 -1.57 -0.86
C10 2.05 -1.50 -2.12
C11 3.19 -0.72 -2.23
C12 3.44 -0.33 -0.95
O13 2.54 -0.78 -0.05
H14 -3.15 -0.22 0.91
H15 -3.29 1.31 1.79
H16 -2.13 0.05 2.34
H17 -1.37 2.96 1.73
H18 -0.30 1.76 2.32
H19 0.04 2.64 0.82
H20 -2.66 1.08 -1.19
H21 -2.75 2.59 -0.26
H22 -1.32 2.20 -1.23
H23 0.30 0.51 -0.50
H24 -1.25 -1.65 0.98
H25 0.09 -2.91 -0.83
H26 1.47 -2.41 1.53
H27 1.51 -2.03 -2.97
H28 3.83 -0.46 -3.08
H29 4.25 0.26 -0.51

Forces:
C1 1.44 1.40 -0.81
C2 -1.47 -0.54 1.84
C3 0.04 -0.51 1.20
C4 -0.18 1.78 -0.62
C5 1.40 0.20 -1.29
C6 -1.40 -1.06 1.03
C7 -0.19 -1.27 -0.25
O8 -2.18 -2.02 -2.96
C9 0.76 1.22 2.85
C10 -1.92 -2.04 -3.34
C11 1.87 1.25 0.20
C12 1.34 1.03 0.64
O13 -0.99 -1.20 -1.75
H14 -0.41 -0.57 -0.17
H15 0.15 -0.26 0.05
H16 -0.19 -0.30 0.48
H17 -0.66 0.44 0.02
H18 0.05 0.02 -0.50
H19 0.77 0.21 -0.48
H20 -0.38 -0.47 -0.28
H21 0.34 -0.57 -0.29
H22 -0.19 -0.04 0.02
H23 -0.25 -0.03 0.33
H24 0.54 0.20 -0.33
H25 0.13 0.56 0.77
H26 1.91 2.41 2.37
H27 0.76 0.73 1.20
H28 -0.65 -0.28 0.49
H29 -0.44 -0.29 -0.41